# Computed bond dissociation enthalpies (gas phase, 298.15 K, ±0.5 kcal/mol)

## NS(=O)(=O)c1cnon1

| bond | radicals formed | bond dissociation enthalpy (kcal/mol) |
| --- | --- | --- |
| N-S | [NH2] + O=[S](=O)c1cnon1 | 81.4 |
| C-S | N[S](=O)=O + [c]1cnon1 | 85.0 |
| N-H | [NH]S(=O)(=O)c1cnon1 + [H] | 109.5 |
| C-H | NS(=O)(=O)c1[c]non1 + [H] | 121.6 |

## ClCc1cccc(CCl)c1

| bond | radicals formed | bond dissociation enthalpy (kcal/mol) |
| --- | --- | --- |
| C-Cl | [Cl] + [CH2]c1cccc(CCl)c1 | 71.5 |
| C-C | [CH2]Cl + ClCc1c[c]ccc1 | 100.9 |
| C-H | Cl[CH]c1cccc(CCl)c1 + [H] | 86.4 |
| C-H | ClCc1[c]ccc(CCl)c1 + [H] | 113.4 |
| C-H | ClCc1c[c]cc(CCl)c1 + [H] | 113.1 |
| C-H | ClCc1[c]c(CCl)ccc1 + [H] | 113.6 |

## CSC1NCCCO1

| bond | radicals formed | bond dissociation enthalpy (kcal/mol) |
| --- | --- | --- |
| C-S | [CH3] + [S]C1NCCCO1 | 75.1 |
| C-S | C[S] + [CH]1NCCCO1 | 68.2 |
| C-H | [CH2]SC1NCCCO1 + [H] | 93.5 |
| C-H | CS[C]1NCCCO1 + [H] | 89.8 |
| N-H | CSC1[N]CCCO1 + [H] | 96.3 |
| C-H | CSC1N[CH]CCO1 + [H] | 92.4 |
| C-H | CSC1NC[CH]CO1 + [H] | 101.0 |
| C-H | CSC1NCC[CH]O1 + [H] | 96.2 |